## Enthalpies of isomers (computed, gas phase, 298.15 K)

### C17H26N4 (±0.3 kcal/mol)

isomer                                                         ΔH relative to the lowest isomer listed (kcal/mol)
c1cc2c([nH]1)C[C@@H](N[C@@H]1C[C@]34CCC[C@@H]3C[C@H]14)NCNC2   0.0
c1cc2c([nH]1)C[C@@H](N[C@@H]1C[C@@]34CCC[C@H]3C[C@@H]14)NCNC2  2.3
c1cc2c([nH]1)C[C@@H](N[C@@H]1C[C@@]34CCC[C@@H]3C[C@H]14)NCNC2  28.6

### C15H17NS (±0.7 kcal/mol)

isomer                          ΔH relative to the lowest isomer listed (kcal/mol)
c1ccc2nc(CSC3CCCC3)ccc2c1       0.0
c1cc2cc(SCC3CCCC3)ccc2cn1       4.6
c1ccc2cc(SC[C@@H]3CCNC3)ccc2c1  8.4
CN(C)c1cccc(SCc2ccccc2)c1       16.1